# Conformers (computed, isolated molecules, atoms numbered as in the SMILES, hydrogens last, from a machine-learned potential, ±0.004 eV)

## c1ccc2nc(Oc3ccc4cnccc4c3)ncc2c1

| conformer | shape | ΔE (eV) |
| --- | --- | --- |
| 1 | N5-C6-O7-C8 -5°; C6-O7-C8-C9 -68° | 0.000 |
| 2 | N5-C6-O7-C8 -4°; C6-O7-C8-C9 -74° | 0.001 |
| 3 | N5-C6-O7-C8 -171°; C6-O7-C8-C9 67° | 0.048 |

## COC(=O)C(=O)CC(=O)Cc1ccccc1

| conformer | shape | ΔE (eV) |
| --- | --- | --- |
| 1 | C1-O2-C3-O4 2°; O2-C3-C5-O6 -4°; C3-C5-C7-C8 -129°; C5-C7-C8-O9 -149°; C7-C8-C10-C11 40° | 0.000 |
| 2 | C1-O2-C3-O4 1°; O2-C3-C5-O6 -20°; C3-C5-C7-C8 -62°; C5-C7-C8-O9 -9°; C7-C8-C10-C11 -59° | 0.011 |
| 3 | C1-O2-C3-O4 1°; O2-C3-C5-O6 -21°; C3-C5-C7-C8 -62°; C5-C7-C8-O9 -8°; C7-C8-C10-C11 -56° | 0.011 |
| 4 | C1-O2-C3-O4 1°; O2-C3-C5-O6 -16°; C3-C5-C7-C8 -127°; C5-C7-C8-O9 -95°; C7-C8-C10-C11 -54° | 0.040 |

## CC(=O)C(O)(O)Cc1nncc(Cl)c1OC(F)(F)F

| conformer | shape | ΔE (eV) |
| --- | --- | --- |
| 1 | C1-C2-C4-O5 -61°; C2-C4-O5-H23 170°; C2-C4-O6-H24 16°; C2-C4-C7-C8 171°; C4-C7-C8-N9 53°; hydrogen bond O5-H···N9 1.99 Å; hydrogen bond O6-H···O3 2.00 Å | 0.000 |
| 2 | C1-C2-C4-O5 180°; C2-C4-O5-H23 -12°; C2-C4-O6-H24 -166°; C2-C4-C7-C8 -169°; C4-C7-C8-N9 -64°; hydrogen bond O5-H···O3 1.99 Å; hydrogen bond O6-H···N9 2.04 Å | 0.020 |
| 3 | C1-C2-C4-O5 -51°; C2-C4-O5-H23 147°; C2-C4-O6-H24 89°; C2-C4-C7-C8 -61°; C4-C7-C8-N9 -48°; hydrogen bond O6-H···N9 1.87 Å | 0.024 |
| 4 | C1-C2-C4-O5 -62°; C2-C4-O5-H23 -88°; C2-C4-O6-H24 5°; C2-C4-C7-C8 64°; C4-C7-C8-N9 -67°; hydrogen bond O6-H···O3 1.91 Å | 0.040 |
| 5 | C1-C2-C4-O5 -61°; C2-C4-O5-H23 -91°; C2-C4-O6-H24 5°; C2-C4-C7-C8 63°; C4-C7-C8-N9 -81°; hydrogen bond O6-H···O3 1.91 Å | 0.053 |